Computed conformers (gas phase, atoms numbered as in the SMILES, hydrogens last, ±0.1 kcal/mol)

CO[C@H]1CC[C@@H](NN)[C@@](O)(C(F)F)C1

conformer: shape | ΔE (kcal/mol)
- 1: C1-O2-C3-C4 73°; C5-C6-N7-N8 -161°; C6-N7-N8-H25 76°; C6-C9-O10-H27 167°; C6-C9-C11-F12 -56°; O2 on C3 equatorial; N7 on C6 axial; O10 on C9 axial; C11 on C9 equatorial | 0.00
- 2: C1-O2-C3-C4 72°; C5-C6-N7-N8 -72°; C6-N7-N8-H25 -31°; C6-C9-O10-H27 179°; C6-C9-C11-F12 -169°; O2 on C3 equatorial; N7 on C6 axial; O10 on C9 axial; C11 on C9 equatorial | 0.53
- 3: C1-O2-C3-C4 76°; C5-C6-N7-N8 -60°; C6-N7-N8-H25 -152°; C6-C9-O10-H27 172°; C6-C9-C11-F12 84°; O2 on C3 equatorial; N7 on C6 axial; O10 on C9 axial; C11 on C9 equatorial | 1.12
- 4: C1-O2-C3-C4 163°; C5-C6-N7-N8 -61°; C6-N7-N8-H25 90°; C6-C9-O10-H27 171°; C6-C9-C11-F12 -159°; O2 on C3 equatorial; N7 on C6 axial; O10 on C9 axial; C11 on C9 equatorial | 1.15
- 5: C1-O2-C3-C4 73°; C5-C6-N7-N8 68°; C6-N7-N8-H25 -147°; C6-C9-O10-H27 53°; C6-C9-C11-F12 -49°; O2 on C3 equatorial; N7 on C6 axial; O10 on C9 axial; C11 on C9 equatorial | 1.88

CO[C@H]1CC[C@H](NO)[C@H](F)[C@H]1C(=O)O[C@@H]1C[C@H](C)CN1C

- 1: C1-O2-C3-C4 73°; C5-C6-N7-O8 -180°; C6-N7-O8-H32 -123°; C9-C11-C12-O13 53°; C11-C12-O14-C15 -175°; O2 on C3 equatorial; N7 on C6 equatorial; F10 on C9 axial; C12 on C11 axial | 0.00
- 2: C1-O2-C3-C4 164°; C5-C6-N7-O8 -41°; C6-N7-O8-H32 -104°; C9-C11-C12-O13 41°; C11-C12-O14-C15 -178°; O2 on C3 equatorial; N7 on C6 equatorial; F10 on C9 axial; C12 on C11 axial | 0.62
- 3: C1-O2-C3-C4 68°; C5-C6-N7-O8 167°; C6-N7-O8-H32 127°; C9-C11-C12-O13 73°; C11-C12-O14-C15 177°; O2 on C3 equatorial; N7 on C6 equatorial; F10 on C9 axial; C12 on C11 axial | 1.91
- 4: C1-O2-C3-C4 70°; C5-C6-N7-O8 -41°; C6-N7-O8-H32 -104°; C9-C11-C12-O13 -105°; C11-C12-O14-C15 177°; O2 on C3 equatorial; N7 on C6 equatorial; F10 on C9 axial; C12 on C11 axial | 2.92
- 5: C1-O2-C3-C4 165°; C5-C6-N7-O8 76°; C6-N7-O8-H32 -126°; C9-C11-C12-O13 47°; C11-C12-O14-C15 -174°; O2 on C3 equatorial; N7 on C6 equatorial; F10 on C9 axial; C12 on C11 axial | 4.53

CO[C@H]1CC[C@@H](NO)[C@H](F)[C@H]1C(=O)O[C@H]1C[C@@H](C)CN1C

- 1: C1-O2-C3-C4 162°; C5-C6-N7-O8 -177°; C6-N7-O8-H32 122°; C9-C11-C12-O13 51°; C11-C12-O14-C15 -177°; O2 on C3 equatorial; N7 on C6 axial; F10 on C9 axial; C12 on C11 axial; hydrogen bond N7-H···O13 1.98 Å | 0.00
- 2: C1-O2-C3-C4 164°; C5-C6-N7-O8 -179°; C6-N7-O8-H32 123°; C9-C11-C12-O13 53°; C11-C12-O14-C15 -176°; O2 on C3 equatorial; N7 on C6 axial; F10 on C9 axial; C12 on C11 axial; hydrogen bond N7-H···O13 1.98 Å | 1.87
- 3: C1-O2-C3-C4 74°; C5-C6-N7-O8 -58°; C6-N7-O8-H32 -125°; C9-C11-C12-O13 11°; C11-C12-O14-C15 178°; O2 on C3 axial; N7 on C6 equatorial; F10 on C9 equatorial; C12 on C11 equatorial | 3.38
- 4: C1-O2-C3-C4 160°; C5-C6-N7-O8 70°; C6-N7-O8-H32 -127°; C9-C11-C12-O13 42°; C11-C12-O14-C15 -178° | 3.73
- 5: C1-O2-C3-C4 78°; C5-C6-N7-O8 53°; C6-N7-O8-H32 124°; C9-C11-C12-O13 -170°; C11-C12-O14-C15 -180°; O2 on C3 axial; N7 on C6 equatorial; F10 on C9 equatorial; C12 on C11 equatorial | 4.21